Computed conformers (isolated molecules, atoms numbered as in the SMILES, hydrogens last, machine-learned potential, ±0.4 kJ/mol)

COCOC(=O)OCc1ccc(C)cc1:

conformer: shape, relative energy (kJ/mol)
- 1: C1-O2-C3-O4 68°; O2-C3-O4-C5 83°; C3-O4-C5-O6 8°; O4-C5-O7-C8 177°; C5-O7-C8-C9 -83°, 0.00
- 2: C1-O2-C3-O4 -68°; O2-C3-O4-C5 -84°; C3-O4-C5-O6 -8°; O4-C5-O7-C8 -179°; C5-O7-C8-C9 87°, 0.01
- 3: C1-O2-C3-O4 -68°; O2-C3-O4-C5 -85°; C3-O4-C5-O6 -7°; O4-C5-O7-C8 175°; C5-O7-C8-C9 -83°, 0.08
- 4: C1-O2-C3-O4 -69°; O2-C3-O4-C5 -86°; C3-O4-C5-O6 -6°; O4-C5-O7-C8 175°; C5-O7-C8-C9 -84°, 0.10
- 5: C1-O2-C3-O4 -68°; O2-C3-O4-C5 -85°; C3-O4-C5-O6 -8°; O4-C5-O7-C8 177°; C5-O7-C8-C9 -179°, 3.71

COCOC(=O)OCc1ccc(OC)cc1:

- 1: C1-O2-C3-O4 73°; O2-C3-O4-C5 -100°; C3-O4-C5-O6 -4°; O4-C5-O7-C8 -174°; C5-O7-C8-C9 82°, 0.00
- 2: C1-O2-C3-O4 -70°; O2-C3-O4-C5 178°; C3-O4-C5-O6 2°; O4-C5-O7-C8 176°; C5-O7-C8-C9 -81°, 3.26
- 3: C1-O2-C3-O4 -69°; O2-C3-O4-C5 -178°; C3-O4-C5-O6 1°; O4-C5-O7-C8 -176°; C5-O7-C8-C9 83°, 3.51
- 4: C1-O2-C3-O4 -67°; O2-C3-O4-C5 -86°; C3-O4-C5-O6 -8°; O4-C5-O7-C8 177°; C5-O7-C8-C9 -180°, 4.20